## Proton affinities (computed, isolated molecules, 298.15 K, machine-learned potential, ±2 kJ/mol)

### COc1ccc(Cl)s1

| ion formed | atom | proton affinity (kJ/mol) |
| --- | --- | --- |
| C[OH+]c1ccc(Cl)s1 | O | 745.0 |

### C#CCCNC(C)=O

| ion formed | atom | proton affinity (kJ/mol) |
| --- | --- | --- |
| C#CCCNC(C)=[OH+] | O | 899.3 |

### N#CCC(=O)C=CCS

| ion formed | atom | proton affinity (kJ/mol) |
| --- | --- | --- |
| N#CCC(=[OH+])C=CCS | O | 818.4 |
| [NH+]#CCC(=O)C=CCS | N | 795.0 |
| N#CCC(=O)C=CC[SH2+] | S | 789.6 |

### O=C(C[N+](=O)[O-])C(O)CCO

| ion formed | atom | proton affinity (kJ/mol) |
| --- | --- | --- |
| O=C(C[N+](=O)[O-])C([OH2+])CCO | O | 834.9 |
| O=[N+]([O-])CC(=[OH+])C(O)CCO | O | 831.1 |
| O=C(C[N+](=O)[O-])C(O)CC[OH2+] | O | 830.0 |

### CSCOC[N+](=O)[O-]

| ion formed | atom | proton affinity (kJ/mol) |
| --- | --- | --- |
| C[SH+]COC[N+](=O)[O-] | S | 813.5 |

### CN=C(C)C(C)C

| ion formed | atom | proton affinity (kJ/mol) |
| --- | --- | --- |
| C[NH+]=C(C)C(C)C | N | 979.1 |

### COC(=O)c1ccc(Cl)cc1

| ion formed | atom | proton affinity (kJ/mol) |
| --- | --- | --- |
| COC(=[OH+])c1ccc(Cl)cc1 | O | 836.4 |
| C[OH+]C(=O)c1ccc(Cl)cc1 | O | 750.2 |

### COC(=O)C(C)(C)CN(C)C

| ion formed | atom | proton affinity (kJ/mol) |
| --- | --- | --- |
| COC(=O)C(C)(C)C[NH+](C)C | N | 994.1 |